Geometry, computed (isolated molecules, Å, at the energy minimum)

19
C9H5ClF2O2
H -0.93 -2.01 -1.27
C 0.30 0.64 -2.97
C 0.59 0.95 -0.61
Cl 0.50 1.22 -4.58
C -0.46 -1.06 -1.46
O -0.85 -1.84 1.21
O 1.49 0.33 2.21
C -0.49 -0.20 3.45
F 0.12 0.44 4.46
C 0.39 -0.14 2.20
C -0.23 -0.82 0.98
C -0.30 -0.60 -2.76
H 0.95 1.54 0.21
C 0.75 1.42 -1.91
H -0.73 -1.22 3.75
H -0.64 -1.18 -3.60
H 1.21 2.37 -2.10
F -1.65 0.45 3.16
C -0.01 -0.29 -0.38

Structure: O=C(C(=O)C(F)F)c1ccc(Cl)cc1